# Bond lengths and angles (calculated, isolated molecules, atoms numbered as in the SMILES, hydrogens last)

## COCC(=O)[C@@H](O)F

| bond | length (Å) |
| --- | --- |
| C1-O2 | 1.413 |
| O2-C3 | 1.402 |
| C3-C4 | 1.506 |
| C4=O5 | 1.208 |
| C4-C6 | 1.534 |
| C6-O7 | 1.355 |
| C6-F8 | 1.397 |

| angle | value (degrees) |
| --- | --- |
| C1-O2-C3 | 111.6 |
| O2-C3-C4 | 108.9 |
| C3-C4-O5 | 122.5 |
| C3-C4-C6 | 118.1 |
| O5-C4-C6 | 119.3 |
| C4-C6-O7 | 111.0 |
| C4-C6-F8 | 103.3 |
| O7-C6-F8 | 111.3 |

## Cc1ccc(C(F)(F)CO)cc1

| bond | length (Å) |
| --- | --- |
| C1-C2 | 1.502 |
| C2:C3 | 1.394 |
| C3:C4 | 1.389 |
| C4:C5 | 1.391 |
| C5-C6 | 1.500 |
| C6-F7 | 1.358 |
| C6-F8 | 1.373 |
| C6-C9 | 1.517 |
| C9-O10 | 1.403 |
| C5:C11 | 1.392 |
| C11:C12 | 1.389 |
| C12:C2 | 1.394 |

| angle | value (degrees) |
| --- | --- |
| C1-C2-C3 | 120.8 |
| C1-C2-C12 | 120.8 |
| C3-C2-C12 | 118.3 |
| C2-C3-C4 | 121.1 |
| C3-C4-C5 | 120.0 |
| C4-C5-C6 | 119.9 |
| C4-C5-C11 | 119.6 |
| C6-C5-C11 | 120.4 |
| C5-C6-F7 | 110.3 |
| C5-C6-F8 | 110.1 |
| C5-C6-C9 | 113.3 |
| F7-C6-F8 | 106.0 |
| F7-C6-C9 | 109.5 |
| F8-C6-C9 | 107.3 |

## C(=C\[C@@H]1C[C@@H]1c1cccs1)/c1ccncc1

| bond | length (Å) |
| --- | --- |
| C1=C2 | 1.339 |
| C2-C3 | 1.467 |
| C3-C4 | 1.510 |
| C4-C5 | 1.497 |
| C5-C6 | 1.478 |
| C6:C7 | 1.368 |
| C7:C8 | 1.423 |
| C8:C9 | 1.365 |
| C9:S10 | 1.713 |
| C1-C11 | 1.465 |
| C11:C12 | 1.395 |
| C12:C13 | 1.389 |
| C13:N14 | 1.334 |
| N14:C15 | 1.338 |
| C15:C16 | 1.386 |
| C5-C3 | 1.525 |
| S10:C6 | 1.723 |
| C16:C11 | 1.398 |

| angle | value (degrees) |
| --- | --- |
| C2-C1-C11 | 125.0 |
| C1-C2-C3 | 124.0 |
| C2-C3-C4 | 119.5 |
| C2-C3-C5 | 119.1 |
| C4-C3-C5 | 59.1 |
| C3-C4-C5 | 61.0 |
| C4-C5-C6 | 119.6 |
| C4-C5-C3 | 59.9 |
| C6-C5-C3 | 120.2 |
| C5-C6-C7 | 128.6 |
| C5-C6-S10 | 120.8 |
| C7-C6-S10 | 110.6 |
| C6-C7-C8 | 113.1 |
| C7-C8-C9 | 112.3 |

## C[Si](C)(C)CC(=O)/C=C/CC(=O)O

| bond | length (Å) |
| --- | --- |
| C1-Si2 | 1.868 |
| Si2-C3 | 1.861 |
| Si2-C4 | 1.866 |
| Si2-C5 | 1.897 |
| C5-C6 | 1.497 |
| C6=O7 | 1.221 |
| C6-C8 | 1.483 |
| C8=C9 | 1.335 |
| C9-C10 | 1.493 |
| C10-C11 | 1.507 |
| C11=O12 | 1.202 |
| C11-O13 | 1.347 |

| angle | value (degrees) |
| --- | --- |
| C1-Si2-C3 | 110.2 |
| C1-Si2-C4 | 109.8 |
| C1-Si2-C5 | 110.2 |
| C3-Si2-C4 | 111.0 |
| C3-Si2-C5 | 108.3 |
| C4-Si2-C5 | 107.3 |
| Si2-C5-C6 | 112.2 |
| C5-C6-O7 | 121.2 |
| C5-C6-C8 | 120.2 |
| O7-C6-C8 | 118.5 |
| C6-C8-C9 | 125.3 |
| C8-C9-C10 | 123.3 |
| C9-C10-C11 | 112.2 |
| C10-C11-O12 | 125.7 |

## C[Si](C)(C)CC(=O)/C=C\CC(=O)O

| bond | length (Å) |
| --- | --- |
| C1-Si2 | 1.866 |
| Si2-C3 | 1.864 |
| Si2-C4 | 1.859 |
| Si2-C5 | 1.907 |
| C5-C6 | 1.485 |
| C6=O7 | 1.230 |
| C6-C8 | 1.479 |
| C8=C9 | 1.342 |
| C9-C10 | 1.499 |
| C10-C11 | 1.528 |
| C11=O12 | 1.200 |
| C11-O13 | 1.335 |

| angle | value (degrees) |
| --- | --- |
| C1-Si2-C3 | 110.6 |
| C1-Si2-C4 | 110.6 |
| C1-Si2-C5 | 109.3 |
| C3-Si2-C4 | 111.3 |
| C3-Si2-C5 | 106.6 |
| C4-Si2-C5 | 108.3 |
| Si2-C5-C6 | 111.2 |
| C5-C6-O7 | 120.9 |
| C5-C6-C8 | 117.0 |
| O7-C6-C8 | 122.0 |
| C6-C8-C9 | 125.1 |
| C8-C9-C10 | 127.3 |
| C9-C10-C11 | 110.4 |
| C10-C11-O12 | 123.0 |

## C#C[C@@H]1CCCC[C@@]([C@@H](Br)Oc2nnon2)([N+](=O)[O-])C1

| bond | length (Å) |
| --- | --- |
| C1#C2 | 1.205 |
| C2-C3 | 1.465 |
| C3-C4 | 1.536 |
| C4-C5 | 1.522 |
| C5-C6 | 1.525 |
| C6-C7 | 1.530 |
| C7-C8 | 1.543 |
| C8-C9 | 1.533 |
| C9-Br10 | 1.946 |
| C9-O11 | 1.410 |
| O11-C12 | 1.327 |
| C12:N13 | 1.374 |
| N13:N14 | 1.256 |
| N14:O15 | 1.384 |
| O15:N16 | 1.364 |
| C8-N17 | 1.529 |
| N17=O18 | 1.216 |
| N17-O19 | 1.223 |
| C8-C20 | 1.520 |
| C20-C3 | 1.542 |
| N16:C12 | 1.297 |

| angle | value (degrees) |
| --- | --- |
| C1-C2-C3 | 178.3 |
| C2-C3-C4 | 109.1 |
| C2-C3-C20 | 108.5 |
| C4-C3-C20 | 112.9 |
| C3-C4-C5 | 115.1 |
| C4-C5-C6 | 115.5 |
| C5-C6-C7 | 113.4 |
| C6-C7-C8 | 116.3 |
| C7-C8-C9 | 109.1 |
| C7-C8-N17 | 104.6 |
| C7-C8-C20 | 115.9 |
| C9-C8-N17 | 104.3 |
| C9-C8-C20 | 112.0 |
| N17-C8-C20 | 110.0 |